## Conformers (computed, isolated molecules, atoms numbered as in the SMILES, hydrogens last, from a machine-learned potential, ±0.1 kcal/mol)

### CCOc1[nH]nnc1/C=N/O

conformer: shape, relative energy (kcal/mol)
- 1: C1-C2-O3-C4 -170°; C2-O3-C4-N5 -122°; N7-C8-C9-N10 -177°; C9-N10-O11-H19 -178°, 0.00
- 2: C1-C2-O3-C4 60°; C2-O3-C4-N5 -144°; N7-C8-C9-N10 -169°; C9-N10-O11-H19 -176°, 0.04
- 3: C1-C2-O3-C4 -180°; C2-O3-C4-N5 180°; N7-C8-C9-N10 179°; C9-N10-O11-H19 -180°, 1.00
- 4: C1-C2-O3-C4 -179°; C2-O3-C4-N5 0°; N7-C8-C9-N10 -179°; C9-N10-O11-H19 180°, 2.03

### CCOc1c(B(O)O)ccc2ncccc12

- 1: C1-C2-O3-C4 -177°; C2-O3-C4-C5 -96°; C4-C5-B6-O7 173°; C5-B6-O7-H22 178°; C5-B6-O8-H23 -1°, 0.00
- 2: C1-C2-O3-C4 -76°; C2-O3-C4-C5 -79°; C4-C5-B6-O7 170°; C5-B6-O7-H22 177°; C5-B6-O8-H23 1°, 1.58
- 3: C1-C2-O3-C4 -73°; C2-O3-C4-C5 105°; C4-C5-B6-O7 15°; C5-B6-O7-H22 -4°; C5-B6-O8-H23 4°, 4.19
- 4: C1-C2-O3-C4 -73°; C2-O3-C4-C5 105°; C4-C5-B6-O7 7°; C5-B6-O7-H22 177°; C5-B6-O8-H23 -179°, 9.59

### CCOc1c(Br)nc(/C=N\c2ccno2)nc1OC

- 1: C1-C2-O3-C4 177°; C2-O3-C4-C5 -107°; N7-C8-C9-N10 167°; C9-N10-C11-C12 127°; N16-C17-O18-C19 2°, 0.00
- 2: C1-C2-O3-C4 179°; C2-O3-C4-C5 -108°; N7-C8-C9-N10 -169°; C9-N10-C11-C12 -127°; N16-C17-O18-C19 -5°, 0.17
- 3: C1-C2-O3-C4 -67°; C2-O3-C4-C5 119°; N7-C8-C9-N10 -164°; C9-N10-C11-C12 -130°; N16-C17-O18-C19 -2°, 0.30
- 4: C1-C2-O3-C4 154°; C2-O3-C4-C5 -134°; N7-C8-C9-N10 -174°; C9-N10-C11-C12 -123°; N16-C17-O18-C19 -3°, 0.58

### CCOc1c(C#N)coc1F

- 1: C1-C2-O3-C4 -180°; C2-O3-C4-C5 180°, 0.00
- 2: C1-C2-O3-C4 177°; C2-O3-C4-C5 -70°, 0.13
- 3: C1-C2-O3-C4 -73°; C2-O3-C4-C5 171°, 0.57

### CCOc1c(C(=O)Nc2ccncc2)cnnc1C(=O)OC

- 1: C1-C2-O3-C4 -142°; C2-O3-C4-C5 143°; C4-C5-C6-O7 -172°; C5-C6-N8-C9 -179°; C6-N8-C9-C10 1°, 0.00
- 2: C1-C2-O3-C4 -75°; C2-O3-C4-C5 101°; C4-C5-C6-O7 -160°; C5-C6-N8-C9 -179°; C6-N8-C9-C10 -5°, 0.45

### CCOc1c(C(F)(F)F)cnc2nnc(N)cc12

- 1: C1-C2-O3-C4 179°; C2-O3-C4-C5 103°; C4-C5-C6-F7 64°; N14-C15-N16-H25 17°, 0.00
- 2: C1-C2-O3-C4 -176°; C2-O3-C4-C5 -103°; C4-C5-C6-F7 -63°; N14-C15-N16-H25 17°, 0.14
- 3: C1-C2-O3-C4 56°; C2-O3-C4-C5 62°; C4-C5-C6-F7 -85°; N14-C15-N16-H25 -155°, 1.33
- 4: C1-C2-O3-C4 -131°; C2-O3-C4-C5 123°; C4-C5-C6-F7 -62°; N14-C15-N16-H25 -17°, 1.61
- 5: C1-C2-O3-C4 -86°; C2-O3-C4-C5 120°; C4-C5-C6-F7 176°; N14-C15-N16-H25 -154°, 1.68